Conformers, calculated (isolated molecules, atoms numbered as in the SMILES, hydrogens last, ±0.4 kJ/mol):

O=C(Nc1ccccc1)[C@H]1C[C@H]2CC[C@@H]2O1

conformer	shape	energy above the lowest (kJ/mol)
1	O1-C2-N3-C4 1°; C2-N3-C4-C5 -2°; O1-C2-C10-C11 54°; hydrogen bond N3-H···O16 2.04 Å	0.0
2	O1-C2-N3-C4 -4°; C2-N3-C4-C5 -179°; O1-C2-C10-C11 -31°	19.4

O=C(Nc1ccccc1)[C@H]1C[C@@H]2CC[C@@H]2O1

conformer	shape	energy above the lowest (kJ/mol)
1	O1-C2-N3-C4 1°; C2-N3-C4-C5 -5°; O1-C2-C10-C11 69°; hydrogen bond N3-H···O16 2.03 Å	0.0
2	O1-C2-N3-C4 2°; C2-N3-C4-C5 177°; O1-C2-C10-C11 53°; hydrogen bond N3-H···O16 2.06 Å	4.8
3	O1-C2-N3-C4 1°; C2-N3-C4-C5 -8°; O1-C2-C10-C11 53°; hydrogen bond N3-H···O16 2.06 Å	4.9

O=C(Nc1ccccc1)[C@H]1C[C@H]2CCN[C@H]2C1

conformer	shape	energy above the lowest (kJ/mol)
1	O1-C2-N3-C4 -1°; C2-N3-C4-C5 2°; O1-C2-C10-C11 115°; hydrogen bond N3-H···N15 1.99 Å	0.0
2	O1-C2-N3-C4 -6°; C2-N3-C4-C5 -175°; O1-C2-C10-C11 14°	10.3
3	O1-C2-N3-C4 -4°; C2-N3-C4-C5 8°; O1-C2-C10-C11 -21°	13.7
4	O1-C2-N3-C4 3°; C2-N3-C4-C5 -10°; O1-C2-C10-C11 -86°; hydrogen bond N15-H···O1 2.18 Å	14.3
5	O1-C2-N3-C4 3°; C2-N3-C4-C5 -6°; O1-C2-C10-C11 -105°; hydrogen bond N15-H···O1 2.19 Å	14.8

O=C(Nc1ccccc1)[C@H]1C[C@@H]2CCN[C@H]2C1

conformer	shape	energy above the lowest (kJ/mol)
1	O1-C2-N3-C4 -4°; C2-N3-C4-C5 4°; O1-C2-C10-C11 -21°	0.0
2	O1-C2-N3-C4 -1°; C2-N3-C4-C5 179°; O1-C2-C10-C11 -51°	0.8
3	O1-C2-N3-C4 4°; C2-N3-C4-C5 -7°; O1-C2-C10-C11 -84°	1.4
4	O1-C2-N3-C4 1°; C2-N3-C4-C5 178°; O1-C2-C10-C11 118°	5.8
5	O1-C2-N3-C4 1°; C2-N3-C4-C5 179°; O1-C2-C10-C11 143°	9.0